Calculated positions (Å), displacements from the relaxed shape (Å), forces (eV/Å, ±0.009) and work on the way back, half of force times distance (eV), distorted molecules. Atoms in the order of the SMILES, hydrogens last

## CO/C=C/[C@@H]1C[C@H]1c1cccs1

24
positions, displacements, forces, work
C -2.664 -3.559 -0.462 -0.027 0.003 -0.019 2.543 0.795 -0.655 0.027
O -1.268 -3.840 -0.072 0.010 -0.001 0.099 -1.285 1.083 -1.339 0.073
C -0.435 -2.748 -0.235 0.004 0.031 -0.010 -0.496 -2.155 1.197 0.040
C -0.799 -1.495 -0.462 -0.052 0.011 0.032 4.869 0.292 0.304 0.120
C 0.287 -0.398 -0.516 0.018 0.031 -0.006 -2.131 -3.328 0.844 0.073
C 1.535 -0.475 0.265 0.018 0.024 -0.055 -1.098 -1.388 1.592 0.070
C 0.429 0.497 0.603 -0.008 0.021 -0.095 0.170 -1.298 1.663 0.093
C 0.580 1.885 0.454 -0.068 -0.039 -0.058 3.757 3.874 -0.347 0.193
C 1.796 2.646 0.346 -0.020 0.029 -0.007 0.235 -2.547 -0.288 0.038
C 1.542 4.022 0.080 -0.075 0.007 -0.085 6.909 -0.783 1.104 0.309
C 0.312 4.359 0.206 0.014 -0.002 0.019 -3.926 1.672 -0.408 0.033
S -0.671 3.006 0.401 0.033 0.014 -0.025 -2.280 -0.189 0.092 0.040
H -3.132 -4.482 -0.333 0.033 0.025 0.024 -0.982 -1.184 -0.126 0.033
H -2.733 -3.109 -1.487 0.025 0.053 -0.036 0.177 -0.814 0.698 0.032
H -3.015 -2.826 0.211 0.025 0.020 -0.066 -0.744 0.729 0.880 0.031
H 0.525 -3.176 0.029 -0.050 -0.090 0.045 0.409 0.938 -0.271 0.059
H -1.744 -1.262 -0.697 0.021 -0.044 0.022 -3.186 1.023 -0.681 0.063
H 0.352 0.064 -1.403 -0.026 -0.032 0.048 0.308 1.481 -3.210 0.105
H 2.387 -0.034 -0.107 -0.036 0.068 0.006 1.730 0.566 -0.968 0.015
H 1.677 -1.346 0.943 0.019 0.004 -0.026 -0.115 0.941 -0.564 -0.008
H -0.093 0.181 1.455 0.070 -0.012 -0.098 -0.864 -0.249 1.078 0.082
H 2.856 2.160 0.434 0.071 0.015 0.051 -2.253 1.049 -0.295 0.080
H 2.439 4.709 0.096 0.024 -0.018 0.068 -1.375 -0.551 -0.441 0.027
H -0.082 5.349 0.080 0.054 0.008 -0.002 -0.373 0.042 0.142 0.010

Sum of the work: 1.638 eV. Energy above the relaxed shape: 1.601 eV

## C/C(O)=C/[Si](C)(C)C

22
positions, displacements, forces, work
C -3.229 0.940 0.349 -0.028 0.030 0.038 1.843 -0.947 -1.600 0.070
C -1.770 0.603 -0.120 0.020 -0.059 -0.017 -5.508 2.296 0.920 0.131
O -1.618 1.234 -1.256 -0.066 -0.019 0.057 3.306 0.248 -2.903 0.194
C -0.921 -0.042 0.571 -0.047 -0.010 -0.020 3.771 -2.958 3.001 0.104
Si 0.900 -0.364 0.153 0.011 0.000 0.038 -1.020 -0.354 -0.328 0.012
C 1.799 1.236 -0.113 -0.035 -0.006 -0.034 -0.999 1.294 1.709 0.015
C 1.662 -1.434 1.523 -0.010 -0.045 0.060 0.372 1.934 -2.446 0.119
C 1.029 -1.265 -1.497 0.056 0.034 0.009 -2.447 -2.186 -0.254 0.107
H -3.854 0.527 -0.446 0.030 0.017 -0.009 -0.321 0.138 0.337 0.005
H -3.420 0.492 1.294 -0.012 0.045 0.023 -0.341 -0.192 0.675 -0.005
H -3.312 2.012 0.345 0.072 0.030 -0.036 -0.216 0.366 0.189 0.006
H -0.660 1.061 -1.552 -0.016 -0.027 0.025 -2.105 0.542 0.297 -0.013
H -1.257 -0.442 1.557 -0.024 -0.009 0.024 0.161 0.369 -0.943 0.015
H 1.826 1.783 0.874 0.008 -0.028 0.023 -0.339 -0.263 -0.914 0.008
H 1.361 1.930 -0.872 -0.056 0.046 -0.015 0.610 -0.681 0.506 0.037
H 2.824 1.011 -0.245 -0.053 -0.038 0.095 1.182 -0.065 -0.870 0.071
H 2.695 -1.550 1.249 -0.018 0.061 0.023 0.516 -0.363 0.201 0.013
H 1.560 -0.964 2.437 -0.090 -0.102 0.019 0.090 1.158 1.915 0.045
H 1.158 -2.325 1.603 0.010 0.012 0.014 -0.953 -2.290 -0.107 0.019
H 0.426 -2.304 -1.391 -0.019 -0.054 0.037 1.414 2.107 -0.164 0.073
H 0.524 -0.805 -2.390 -0.002 -0.057 -0.053 0.505 -0.062 0.882 0.022
H 2.037 -1.515 -1.779 0.028 -0.005 -0.003 0.480 -0.089 -0.105 -0.007

Sum of the work: 1.041 eV. Energy above the relaxed shape: 1.053 eV

## N#C[C@@H](CF)CCCO

19
positions, displacements, forces, work
N 0.630 -2.182 1.708 -0.005 0.015 -0.014 -0.366 -1.598 1.735 0.023
C 0.784 -1.467 0.838 0.010 -0.037 -0.029 0.532 1.675 -1.276 0.010
C 0.954 -0.490 -0.227 0.039 -0.025 -0.002 -0.996 1.915 0.957 0.044
C 1.875 -1.022 -1.243 -0.006 0.011 0.014 -0.091 -0.508 -1.553 0.013
F 2.045 -0.081 -2.237 -0.039 0.000 0.003 0.231 0.427 -0.097 0.005
C -0.445 -0.139 -0.805 0.006 0.006 0.042 0.990 0.040 -1.807 0.035
C -1.495 0.322 0.149 0.027 0.013 0.011 -0.964 0.832 -0.279 0.009
C -1.218 1.629 0.896 -0.011 0.031 0.019 0.223 -1.451 -0.648 0.030
O -0.151 1.470 1.797 -0.026 -0.002 0.006 0.706 0.795 0.102 0.010
H 1.382 0.475 0.188 0.034 0.036 -0.016 -0.362 -1.275 -0.145 0.028
H 2.825 -1.271 -0.838 -0.020 -0.003 -0.028 0.860 -0.093 0.379 0.014
H 1.478 -1.892 -1.757 0.011 0.031 -0.027 -0.179 -0.292 0.196 0.008
H -0.795 -1.026 -1.355 0.007 0.009 0.017 -0.043 0.061 0.260 -0.002
H -0.282 0.616 -1.617 0.007 -0.010 -0.016 -0.059 -0.435 0.786 0.004
H -2.432 0.455 -0.421 0.020 -0.003 -0.005 0.304 0.035 0.085 -0.003
H -1.726 -0.455 0.845 -0.005 0.028 -0.021 -0.071 -0.569 0.731 0.015
H -0.909 2.371 0.172 -0.004 -0.002 -0.003 0.099 0.351 0.007 0.001
H -2.135 1.938 1.360 -0.034 -0.015 -0.036 -0.383 0.376 0.476 0.005
H -0.318 0.816 2.468 0.051 -0.016 0.005 -0.430 -0.284 0.092 0.008

Sum of the work: 0.257 eV. Energy above the relaxed shape: 0.258 eV